One bond to hydrogen stretched or pressed: computed positions (nm) and forces (kJ/mol/nm, ±9); atoms in the order of the SMILES, hydrogens last

molecule	bond	relaxed length (nm)	length (nm)	force on H, away from its neighbour (kJ/mol/nm)	energy above the relaxed shape (kJ/mol)
O=P(O)(O)[C@H]1CCC[C@@H](C2CC2)C1	C7–H20	0.1090	0.1418	-4199	93.5

O=P(O)(O)[C@H]1CCC[C@@H](C2CC2)C1

Positions:
O1 -0.0991 -0.0697 -0.3536
P2 -0.1816 -0.0143 -0.2462
O3 -0.3279 -0.0770 -0.2398
O4 -0.2062 0.1426 -0.2590
C5 -0.1232 -0.0315 -0.0780
C6 -0.1118 -0.1795 -0.0397
C7 -0.0600 -0.1941 0.1030
C8 0.0731 -0.1220 0.1215
C9 0.0633 0.0252 0.0828
C10 0.1954 0.0955 0.0994
C11 0.1980 0.2434 0.1242
C12 0.2350 0.1476 0.2344
C13 0.0111 0.0399 -0.0600
H14 -0.3447 -0.1307 -0.3178
H15 -0.1791 0.1741 -0.3456
H16 -0.1984 0.0165 -0.0143
H17 -0.2086 -0.2285 -0.0502
H18 -0.0429 -0.2284 -0.1091
H19 -0.1337 -0.1526 0.1724
H20 -0.0463 -0.3316 0.1349
H21 0.1491 -0.1697 0.0587
H22 0.1072 -0.1306 0.2248
H23 -0.0087 0.0736 0.1502
H24 0.2756 0.0560 0.0380
H25 0.2768 0.3020 0.0795
H26 0.1027 0.2937 0.1319
H27 0.1641 0.1345 0.3149
H28 0.3386 0.1417 0.2637
H29 0.0838 -0.0035 -0.1293
H30 0.0019 0.1457 -0.0850

Forces:
O1 31 -13 -11
P2 -47 21 -25
O3 8 8 16
O4 -1 -36 46
C5 20 26 87
C6 18 -336 56
C7 421 -3208 659
C8 43 -368 68
C9 -118 64 -21
C10 50 -33 -5
C11 -8 5 3
C12 -25 8 5
C13 21 23 -15
H14 -2 -4 -6
H15 11 7 -26
H16 -1 9 -2
H17 22 17 2
H18 -8 13 7
H19 20 -285 77
H20 -438 4075 -915
H21 -13 17 10
H22 1 5 -15
H23 4 -1 -6
H24 -15 0 4
H25 -3 -8 -4
H26 -5 6 5
H27 2 0 1
H28 18 -4 1
H29 -2 0 0
H30 -4 -5 1